# Electron affinities of radicals, calculated (isolated molecules, 298.15 K, from a machine-learned potential, ±0.4 kcal/mol)

radical: anion; electron affinity (kcal/mol)
[SiH3]C1CC[N]1: [SiH3]C1CC[N-]1; 18.1
c1csc(C2CC[N]2)c1: c1csc(C2CC[N-]2)c1; 25.3
CC(=O)[C]1CCO1: CC(=O)[C-]1CCO1; 25.4
[CH2]C(=O)OC1CCO1: [CH2-]C(=O)OC1CCO1; 45.5
[CH2]C(=O)C1CCO1: [CH2-]C(=O)C1CCO1; 45.9